Computed electron affinities of radicals (gas phase, 298.15 K, ±2 kJ/mol)

{"radical": "COC(=O)[CH]C(=O)C=CO", "anion": "COC(=O)[CH-]C(=O)C=CO", "electron_affinity_kj_per_mol": 297.0}
{"radical": "COC(=O)CC(=O)C=C[O]", "anion": "COC(=O)CC(=O)C=C[O-]", "electron_affinity_kj_per_mol": 300.3}
{"radical": "COC(=O)[CH]C(=O)C=C(O)c1ccc(F)cc1", "anion": "COC(=O)[CH-]C(=O)C=C(O)c1ccc(F)cc1", "electron_affinity_kj_per_mol": 311.2}
{"radical": "COC(=O)CC(=O)C=C([O])c1ccc(F)cc1", "anion": "COC(=O)CC(=O)C=C([O-])c1ccc(F)cc1", "electron_affinity_kj_per_mol": 314.7}
{"radical": "COC(=O)CC(=O)C=C([O])OC(C)=O", "anion": "COC(=O)CC(=O)C=C([O-])OC(C)=O", "electron_affinity_kj_per_mol": 325.2}